# Enthalpies of homolysis of C[Si](C)(CC=NO)c1ncncn1, computed (isolated molecules, 298.15 K, ±0.02 eV)

bond: radicals formed | enthalpy of homolysis (eV)
C-H: C[Si](C)(CC=NO)c1n[c]ncn1 + [H] | 4.647
C-H: C[Si](C)(C[C]=NO)c1ncncn1 + [H] | 4.570
C-H: [CH2][Si](C)(CC=NO)c1ncncn1 + [H] | 4.409
C-Si: C[Si](C)CC=NO + [c]1ncncn1 | 4.260
C-C: [CH2][Si](C)(C)c1ncncn1 + [CH]=NO | 4.253
C-Si: [CH3] + C[Si](CC=NO)c1ncncn1 | 3.945
C-H: C[Si](C)([CH]C=NO)c1ncncn1 + [H] | 3.780
O-H: C[Si](C)(CC=N[O])c1ncncn1 + [H] | 3.677
C-Si: C[Si](C)c1ncncn1 + [CH2]C=NO | 3.364
N-O: C[Si](C)(CC=[N])c1ncncn1 + [OH] | 2.721